**Calculated enthalpies of isomers (gas phase, 298.15 K, machine-learned potential, ±0.01 eV)**

**C16H20N4O4**

{"isomer": "NN[C@@H]1CO[C@@H](C(=O)Nc2ccc3c(OCCO)cccc3n2)C1", "relative_enthalpy_ev": 0.000}
{"isomer": "NN[C@@H]1CO[C@H](C(=O)Nc2ccc3c(OCCO)cccc3n2)C1", "relative_enthalpy_ev": 0.000}

**C12H15ClO2**

{"isomer": "C=C(C)[C@@H](O)[C@@H](O)Cc1ccc(Cl)cc1", "relative_enthalpy_ev": 0.039}
{"isomer": "C=C(C)[C@@H](O)[C@H](O)Cc1ccc(Cl)cc1", "relative_enthalpy_ev": 0.000}

**C6H10O4Si**

{"isomer": "COC(=O)[C@@H]1COC(=O)[C@@H]1[SiH3]", "relative_enthalpy_ev": 0.027}
{"isomer": "COC(=O)[C@@H]1COC(=O)[C@H]1[SiH3]", "relative_enthalpy_ev": 0.000}

**C12H14O3**

{"isomer": "COC(=O)c1cccc(/C=C\\CCO)c1", "relative_enthalpy_ev": 0.113}
{"isomer": "COC(=O)c1cccc(/C=C/CCO)c1", "relative_enthalpy_ev": 0.000}

**C4H6FNO2S**

{"isomer": "CS/C=N\\OC(=O)CF", "relative_enthalpy_ev": 0.003}
{"isomer": "CS/C=N/OC(=O)CF", "relative_enthalpy_ev": 0.000}

**C10H11FO**

{"isomer": "OCC/C=C\\c1cccc(F)c1", "relative_enthalpy_ev": 0.081}
{"isomer": "OCC/C=C/c1cccc(F)c1", "relative_enthalpy_ev": 0.000}

**C8H13NO**

{"isomer": "CO[C@@H]1CC[C@@H](CC#N)C1", "relative_enthalpy_ev": 0.009}
{"isomer": "CO[C@@H]1CC[C@H](CC#N)C1", "relative_enthalpy_ev": 0.000}

**C12H10F2**

{"isomer": "C#CCc1cccc(/C=C\\C(F)F)c1", "relative_enthalpy_ev": 0.077}
{"isomer": "C#CCc1cccc(/C=C/C(F)F)c1", "relative_enthalpy_ev": 0.000}